Enthalpies of isomers (calculated, gas phase, 298.15 K)

**C12H17N5O2 (±0.8 kcal/mol)**

| isomer | relative enthalpy (kcal/mol) |
| --- | --- |
| NC[C@@H]1NC[C@@H](/C=N\O)C[C@H]1C(=O)c1cncnc1 | 9.7 |
| CC(=O)C[C@@]1(CCc2nn[nH]n2)CCCO[C@H]1C#N | 0.0 |

**C11H10O3S (±0.7 kcal/mol)**

| isomer | relative enthalpy (kcal/mol) |
| --- | --- |
| C#Cc1ccc(S(C)(=O)=O)cc1C(C)=O | 46.5 |
| C#Cc1cc(C(C)=O)cc(S(C)(=O)=O)c1 | 43.5 |
| C=Cc1ccc2cc(S(C)(=O)=O)oc2c1 | 28.7 |
| CS(=O)(=O)c1cocc1-c1ccccc1 | 21.4 |
| CS(=O)(=O)c1ccc(-c2ccccc2)o1 | 20.9 |
| CS(=O)(=O)c1cccc(-c2ccco2)c1 | 17.5 |
| CS(=O)(=O)c1ccc(-c2ccco2)cc1 | 17.4 |
| COC(=O)c1cc2ccc(SC)cc2o1 | 2.6 |
| CSc1ccc2cc(OC(C)=O)oc2c1 | 1.9 |
| CSc1cc2ccc(OC(C)=O)cc2o1 | 1.6 |
| COC(=O)c1ccc2cc(SC)oc2c1 | 0.1 |
| CS(=O)(=O)c1cccc2c(O)cccc12 | 0.0 |

**C14H21BrN2O3S (±0.3 kcal/mol)**

| isomer | relative enthalpy (kcal/mol) |
| --- | --- |
| CCO[C@@H]1COCC[C@H]1OC[C@]1(C)c2nnsc2C[C@@H]1Br | 4.7 |
| CCO[C@@H]1COCC[C@@H]1OC[C@]1(C)c2nnsc2C[C@@H]1Br | 1.1 |
| CCO[C@@H]1COCC[C@H]1OC[C@@]1(C)c2nnsc2C[C@@H]1Br | 0.5 |
| CCO[C@@H]1COCC[C@H]1OC[C@@]1(C)c2nnsc2C[C@H]1Br | 0.0 |

**C8H12F2OS (±0.5 kcal/mol)**

| isomer | relative enthalpy (kcal/mol) |
| --- | --- |
| C=C[C@@H](OC/C=C/C(F)F)SC | 37.5 |
| C=C[C@@H](S/C=C/CCO)C(F)F | 29.6 |
| FC(F)COC(=S)CC1CCC1 | 24.2 |
| FC(F)CC(=S)OCC1CCC1 | 22.2 |
| C=C(SC)C(F)(F)[C@@H]1CCOC1 | 18.5 |
| O=C(CC(F)F)SCC1CCC1 | 9.0 |
| O=C(CC1CCC1)SCC(F)F | 9.0 |
| O=C[C@@H]1C[C@@H](C(F)F)CCCS1 | 0.0 |